Distorted molecules: calculated positions (Å), displacements from the relaxed shape (Å), forces (kJ/mol/Å, ±0.9) and work on the way back, half of force times distance (kJ/mol); atoms in the order of the SMILES, hydrogens last

## C#CC/C(=C/C=C)C(=O)OC

Positions:
C1 -0.733 1.154 -3.737
C2 -0.330 0.301 -2.950
C3 0.129 -0.664 -2.030
C4 0.098 -0.285 -0.529
C5 -0.409 0.903 -0.201
C6 -0.535 1.538 1.122
C7 -1.037 2.791 1.268
C8 0.562 -1.354 0.328
O9 0.971 -2.421 -0.108
O10 0.564 -1.048 1.648
C11 1.107 -2.115 2.428
H12 -1.082 1.852 -4.458
H13 -0.461 -1.611 -2.126
H14 1.155 -0.989 -2.217
H15 -0.720 1.553 -1.001
H16 -0.275 0.940 1.980
H17 -1.329 3.321 0.422
H18 -1.182 3.203 2.251
H19 2.092 -2.390 2.199
H20 1.055 -1.697 3.439
H21 0.431 -2.979 2.364

Displacements:
C1 0.005 0.018 0.016
C2 0.018 -0.006 0.020
C3 0.007 0.035 -0.007
C4 0.035 -0.008 0.040
C5 -0.004 -0.026 -0.007
C6 0.017 0.024 -0.005
C7 0.003 0.037 -0.002
C8 -0.006 0.000 0.007
O9 0.036 0.004 -0.003
O10 -0.027 0.002 0.022
C11 0.026 -0.010 -0.036
H12 -0.005 -0.007 -0.007
H13 -0.003 0.004 0.022
H14 0.007 -0.014 0.052
H15 0.009 -0.022 0.003
H16 -0.009 0.000 -0.012
H17 0.002 -0.022 0.012
H18 -0.025 0.001 0.006
H19 -0.005 -0.021 0.016
H20 0.004 0.013 -0.033
H21 -0.016 0.004 -0.011

Forces:
C1 70.2 -155.3 134.3
C2 -106.8 257.0 -225.8
C3 31.1 -221.7 184.6
C4 -73.4 22.7 -195.8
C5 6.8 124.9 139.8
C6 -45.0 13.7 -18.0
C7 73.1 -197.6 85.6
C8 83.0 -85.1 33.7
O9 -43.5 84.0 48.8
O10 44.4 -54.5 -94.8
C11 -210.6 30.9 157.7
H12 0.1 2.3 2.5
H13 35.2 66.9 -4.0
H14 0.1 12.7 -32.4
H15 -7.5 0.0 -32.6
H16 6.6 14.4 9.5
H17 -44.8 99.8 -115.4
H18 3.7 17.9 2.1
H19 121.2 -16.2 -66.5
H20 15.4 -34.5 -13.0
H21 40.4 17.6 -0.3

Work:
C1 0.1
C2 4.0
C3 4.4
C4 5.3
C5 2.1
C6 0.2
C7 3.6
C8 0.1
O9 0.7
O10 1.7
C11 5.7
H12 0.0
H13 0.0
H14 0.9
H15 0.1
H16 0.1
H17 1.8
H18 0.0
H19 0.7
H20 0.0
H21 0.3

Sum of the work: 31.9 kJ/mol. Energy above the relaxed shape: 31.6 kJ/mol

## C=C(/C=C/c1ccc(C#N)cc1)COC

Positions:
C1 3.632 0.313 -0.316
C2 2.371 0.745 -0.476
C3 1.280 0.099 0.240
C4 -0.020 0.427 0.123
C5 -0.859 -0.261 0.929
C6 -0.924 -1.053 1.948
C7 -1.994 -1.659 2.582
C8 -3.294 -1.435 2.121
C9 -4.403 -2.065 2.776
N10 -5.295 -2.578 3.308
C11 -3.511 -0.592 1.031
C12 -2.430 0.011 0.406
C13 2.082 1.922 -1.374
O14 1.178 1.641 -2.424
C15 1.681 0.675 -3.323
H16 4.455 0.779 -0.843
H17 3.865 -0.507 0.350
H18 1.573 -0.710 0.901
H19 -0.304 1.194 -0.587
H20 0.075 -1.223 2.327
H21 -1.833 -2.303 3.435
H22 -4.518 -0.418 0.681
H23 -2.598 0.659 -0.443
H24 3.028 2.295 -1.782
H25 1.618 2.722 -0.798
H26 1.795 -0.299 -2.843
H27 2.651 0.982 -3.726
H28 0.965 0.594 -4.135

Displacements:
C1 0.000 0.000 0.000
C2 0.000 0.000 0.000
C3 0.000 0.000 0.000
C4 0.000 0.000 0.000
C5 0.261 -0.046 0.087
C6 0.000 0.000 0.000
C7 0.000 0.000 0.000
C8 0.000 0.000 0.000
C9 0.000 0.000 0.000
N10 0.000 0.000 0.000
C11 0.000 0.000 0.000
C12 0.000 0.000 0.000
C13 0.000 0.000 0.000
O14 0.000 0.000 0.000
C15 0.000 0.000 0.000
H16 0.000 0.000 0.000
H17 0.000 0.000 0.000
H18 0.000 0.000 0.000
H19 0.000 0.000 0.000
H20 0.000 0.000 0.000
H21 0.000 0.000 0.000
H22 0.000 0.000 0.000
H23 0.000 0.000 0.000
H24 0.000 0.000 0.000
H25 0.000 0.000 0.000
H26 0.000 0.000 0.000
H27 0.000 0.000 0.000
H28 0.000 0.000 0.000

Forces:
C1 7.4 0.6 -1.4
C2 1.8 -10.4 -0.1
C3 102.2 50.3 -63.9
C4 389.7 88.8 -89.5
C5 -1058.2 225.0 -376.8
C6 312.7 -216.5 321.2
C7 -150.1 -4.9 -17.6
C8 72.7 -62.0 88.7
C9 11.3 1.7 0.3
N10 -5.1 -1.3 0.9
C11 93.4 89.4 -103.6
C12 231.6 -97.3 146.3
C13 2.4 -1.6 0.3
O14 -2.5 -2.0 2.1
C15 0.6 -2.0 -0.3
H16 -0.3 -0.4 2.0
H17 -0.2 0.1 -0.3
H18 -1.9 1.7 1.3
H19 -36.5 -18.5 19.7
H20 9.3 -58.0 79.5
H21 6.1 5.3 -5.8
H22 -1.5 3.5 -3.0
H23 17.4 3.9 -0.8
H24 -0.6 0.2 0.0
H25 -0.8 2.5 0.9
H26 0.2 0.0 -0.6
H27 -0.6 1.2 0.6
H28 -0.7 0.6 0.1

Work:
C1 0.0
C2 0.0
C3 0.0
C4 0.0
C5 159.7
C6 0.0
C7 0.0
C8 0.0
C9 0.0
N10 0.0
C11 0.0
C12 0.0
C13 0.0
O14 0.0
C15 0.0
H16 0.0
H17 0.0
H18 0.0
H19 0.0
H20 0.0
H21 0.0
H22 0.0
H23 0.0
H24 0.0
H25 0.0
H26 0.0
H27 0.0
H28 0.0

Sum of the work: 159.7 kJ/mol. Energy above the relaxed shape: 184.3 kJ/mol